## Conformers (calculated, isolated molecules, atoms numbered as in the SMILES, hydrogens last, ±0.1 kcal/mol)

### FC(F)[C@@]12SCC[C@H]1CCCC[C@H]2Sc1ncno1

conformer: shape | relative energy (kcal/mol)
- 1: F1-C2-C4-S5 59°; C12-C13-S14-C15 -84°; C13-S14-C15-N16 -1° | 0.00
- 2: F1-C2-C4-S5 172°; C12-C13-S14-C15 -81°; C13-S14-C15-N16 178° | 1.64
- 3: F1-C2-C4-S5 -52°; C12-C13-S14-C15 -89°; C13-S14-C15-N16 0° | 1.72
- 4: F1-C2-C4-S5 -54°; C12-C13-S14-C15 -123°; C13-S14-C15-N16 4° | 1.90

### O=[N+]([O-])[C@@H]1CN[C@@H]2CC[C@@H]2C1

- 1: O1-N2-C4-C5 61° | 0.00
- 2: O1-N2-C4-C5 -136° | 1.29
- 3: O1-N2-C4-C5 137° | 2.87
- 4: O1-N2-C4-C5 104° | 3.69

### C/C(Br)=C/OC(F)(F)F

- 1: C2-C4-O5-C6 167°; C4-O5-C6-F7 -179° | 0.00
- 2: C2-C4-O5-C6 0°; C4-O5-C6-F7 180° | 7.19